Bond dissociation enthalpies, computed (isolated molecules, 298.15 K, ±0.02 eV)

C=CC=CC(=C)c1ccc(OC)cc1:

bond: radicals formed; bond dissociation enthalpy (eV)
C-C: vinyl radical ([CH]=C) + [CH]=CC(=C)c1ccc(OC)cc1; 5.076
C-H: [CH]=C(C=CC=C)c1ccc(OC)cc1 + hydrogen atom ([H]); 4.913
C-H: C=CC=CC(=C)c1[c]cc(OC)cc1 + hydrogen atom ([H]); 4.907
C-H: C=CC=CC(=C)c1c[c]c(OC)cc1 + hydrogen atom ([H]); 4.876
C-H: [CH]=CC=CC(=C)c1ccc(OC)cc1 + hydrogen atom ([H]); 4.854
C-C: [CH]=CC=C + C=[C]c1ccc(OC)cc1; 4.699
C-H: C=CC=[C]C(=C)c1ccc(OC)cc1 + hydrogen atom ([H]); 4.456
C-H: C=C[C]=CC(=C)c1ccc(OC)cc1 + hydrogen atom ([H]); 4.425
C-O: C=CC=CC(=C)c1cc[c]cc1 + methoxy radical (C[O]); 4.412
C-C: C=[C]C=CC=C + COc1cc[c]cc1; 4.355
C-H: [CH2]Oc1ccc(C(=C)C=CC=C)cc1 + hydrogen atom ([H]); 4.229
C-H: C=[C]C=CC(=C)c1ccc(OC)cc1 + hydrogen atom ([H]); 4.154
C-O: C=CC=CC(=C)c1ccc([O])cc1 + methyl radical ([CH3]); 2.756

N#Cc1cccc(NC(=O)CC=O)c1:

C-C: [C]#N + O=CCC(=O)Nc1c[c]ccc1; 5.788
C-H: N#Cc1[c]ccc(NC(=O)CC=O)c1 + hydrogen atom ([H]); 4.996
C-H: N#Cc1[c]c(NC(=O)CC=O)ccc1 + hydrogen atom ([H]); 4.981
C-H: N#Cc1cc[c]c(NC(=O)CC=O)c1 + hydrogen atom ([H]); 4.921
C-H: N#Cc1c[c]cc(NC(=O)CC=O)c1 + hydrogen atom ([H]); 4.912
C-N: N#Cc1c[c]ccc1 + [NH]C(=O)CC=O; 4.906
N-H: N#Cc1cccc([N]C(=O)CC=O)c1 + hydrogen atom ([H]); 4.386
C-H: N#Cc1cccc(NC(=O)C[C]=O)c1 + hydrogen atom ([H]); 3.944
C-H: N#Cc1cccc(NC(=O)[CH]C=O)c1 + hydrogen atom ([H]); 3.896
C-N: N#Cc1cccc([NH])c1 + O=[C]CC=O; 3.801
C-C: N#Cc1cccc(N[C]=O)c1 + [CH2]C=O; 3.547
C-C: [CH2]C(=O)Nc1cccc(C#N)c1 + formyl radical ([CH]=O); 3.480

CC(C)(C)CNCC=O:

C-H: [CH2]C(C)(C)CNCC=O + hydrogen atom ([H]); 4.448
N-H: CC(C)(C)C[N]CC=O + hydrogen atom ([H]); 4.086
C-H: CC(C)(C)[CH]NCC=O + hydrogen atom ([H]); 3.992
C-H: CC(C)(C)CNC[C]=O + hydrogen atom ([H]); 3.827
C-C: methyl radical ([CH3]) + C[C](C)CNCC=O; 3.780
C-N: [CH2]C(C)(C)C + [NH]CC=O; 3.617
C-C: tert-butyl radical (C[C](C)C) + [CH2]NCC=O; 3.432
C-C: [CH2]NCC(C)(C)C + formyl radical ([CH]=O); 3.286
C-N: CC(C)(C)C[NH] + [CH2]C=O; 3.240
C-H: CC(C)(C)CN[CH]C=O + hydrogen atom ([H]); 3.123

O=P(O)(O)c1cccc(CCc2ccccc2)c1:

O-P: O=[P](O)c1cccc(CCc2ccccc2)c1 + hydroxyl radical ([OH]); 5.240
O-H: [O]P(=O)(O)c1cccc(CCc2ccccc2)c1 + hydrogen atom ([H]); 4.974
C-H: O=P(O)(O)c1[c]ccc(CCc2ccccc2)c1 + hydrogen atom ([H]); 4.927
C-H: O=P(O)(O)c1cccc(CCc2c[c]ccc2)c1 + hydrogen atom ([H]); 4.899
C-H: O=P(O)(O)c1cccc(CCc2cc[c]cc2)c1 + hydrogen atom ([H]); 4.899
C-H: O=P(O)(O)c1c[c]cc(CCc2ccccc2)c1 + hydrogen atom ([H]); 4.884
C-H: O=P(O)(O)c1cccc(CCc2[c]cccc2)c1 + hydrogen atom ([H]); 4.882
C-H: O=P(O)(O)c1cc[c]c(CCc2ccccc2)c1 + hydrogen atom ([H]); 4.879
C-H: O=P(O)(O)c1[c]c(CCc2ccccc2)ccc1 + hydrogen atom ([H]); 4.871
C-C: O=P(O)(O)c1c[c]ccc1 + [CH2]Cc1ccccc1; 4.592
C-C: [CH2]Cc1cccc(P(=O)(O)O)c1 + phenyl radical ([c]1ccccc1); 4.565
C-P: O=[P](O)O + [c]1cccc(CCc2ccccc2)c1; 4.518
C-H: O=P(O)(O)c1cccc(C[CH]c2ccccc2)c1 + hydrogen atom ([H]); 3.923
C-H: O=P(O)(O)c1cccc([CH]Cc2ccccc2)c1 + hydrogen atom ([H]); 3.912
C-C: [CH2]c1cccc(P(=O)(O)O)c1 + benzyl radical ([CH2]c1ccccc1); 2.949

CCc1ccccc1CN:

C-H: CCc1cc[c]cc1CN + hydrogen atom ([H]); 4.886
C-H: CCc1c[c]ccc1CN + hydrogen atom ([H]); 4.872
C-H: CCc1ccc[c]c1CN + hydrogen atom ([H]); 4.862
C-H: CCc1[c]cccc1CN + hydrogen atom ([H]); 4.858
C-H: [CH2]Cc1ccccc1CN + hydrogen atom ([H]); 4.399
C-C: ethyl radical ([CH2]C) + NCc1[c]cccc1; 4.381
N-H: CCc1ccccc1C[NH] + hydrogen atom ([H]); 4.327
C-C: CCc1[c]cccc1 + [CH2]N; 4.079
C-H: C[CH]c1ccccc1CN + hydrogen atom ([H]); 3.775
C-H: CCc1ccccc1[CH]N + hydrogen atom ([H]); 3.475
C-C: methyl radical ([CH3]) + [CH2]c1ccccc1CN; 3.331
C-N: [CH2]c1ccccc1CC + amino radical ([NH2]); 3.148

NCCOC(=O)CCO:

O-H: NCCOC(=O)CC[O] + hydrogen atom ([H]); 4.664
N-H: [NH]CCOC(=O)CCO + hydrogen atom ([H]); 4.389
C-O: NCC[O] + O=[C]CCO; 4.382
C-H: NC[CH]OC(=O)CCO + hydrogen atom ([H]); 4.272
C-O: [CH2]CC(=O)OCCN + hydroxyl radical ([OH]); 4.177
C-H: NCCOC(=O)[CH]CO + hydrogen atom ([H]); 4.175
C-C: NCCO[C]=O + [CH2]CO; 4.150
C-H: NCCOC(=O)C[CH]O + hydrogen atom ([H]); 4.077
C-O: [CH2]CN + [O]C(=O)CCO; 3.992
C-H: N[CH]COC(=O)CCO + hydrogen atom ([H]); 3.980
C-N: amino radical ([NH2]) + [CH2]COC(=O)CCO; 3.771
C-C: [CH2]C(=O)OCCN + [CH2]O; 3.701
C-C: [CH2]N + [CH2]OC(=O)CCO; 3.602

Fc1cc(C(F)(F)F)n[nH]1:

C-F: fluorine atom ([F]) + FC(F)(F)c1c[c][nH]n1; 5.549
C-H: Fc1[c]c(C(F)(F)F)n[nH]1 + hydrogen atom ([H]); 5.353
C-F: F[C](F)c1cc(F)[nH]n1 + fluorine atom ([F]); 5.240
C-C: Fc1c[c]n[nH]1 + F[C](F)F; 4.879
N-H: FC1=CC(C(F)(F)F)=N[N]1 + hydrogen atom ([H]); 4.507

CCCC(=S)c1ccc(N)cc1:

C-H: CCCC(=S)c1c[c]c(N)cc1 + hydrogen atom ([H]); 4.915
C-H: CCCC(=S)c1[c]cc(N)cc1 + hydrogen atom ([H]); 4.805
C-N: CCCC(=S)c1cc[c]cc1 + amino radical ([NH2]); 4.612
C-C: CCC[C]=S + Nc1cc[c]cc1; 4.419
C-H: [CH2]CCC(=S)c1ccc(N)cc1 + hydrogen atom ([H]); 4.411
C-H: C[CH]CC(=S)c1ccc(N)cc1 + hydrogen atom ([H]); 4.250
N-H: CCCC(=S)c1ccc([NH])cc1 + hydrogen atom ([H]); 3.924
C-C: methyl radical ([CH3]) + [CH2]CC(=S)c1ccc(N)cc1; 3.900
C-H: CC[CH]C(=S)c1ccc(N)cc1 + hydrogen atom ([H]); 3.578
C-C: [CH2]CC + Nc1ccc([C]=S)cc1; 3.547
C-C: ethyl radical ([CH2]C) + [CH2]C(=S)c1ccc(N)cc1; 3.161